Electron affinities of radicals (computed, gas phase, 298.15 K, from a machine-learned potential, ±0.4 kcal/mol):

| radical | anion | electron affinity (kcal/mol) |
| --- | --- | --- |
| [NH]C=CN | [NH-]C=CN | 13.3 |
| [NH]CC=CN | [NH-]CC=CN | 23.6 |
| [NH]C=CCN | [NH-]C=CCN | 29.9 |